Electron affinities of radicals (calculated, gas phase, 298.15 K, ±0.02 eV)

| radical | anion | electron affinity (eV) |
| --- | --- | --- |
| N[C](S)C(=O)NCC=O | N[C-](S)C(=O)NCC=O | 1.456 |
| NC(S)C(=O)N[CH]C=O | NC(S)C(=O)N[CH-]C=O | 2.029 |
| NC([S])C(=O)NCC=O | NC([S-])C(=O)NCC=O | 2.901 |
| NC([S])C(=O)NCBr | NC([S-])C(=O)NCBr | 2.986 |
| NC(S)C(=O)[N]CC=O | NC(S)C(=O)[N-]CC=O | 3.588 |